**Tautomeric equilibria, calculated (isolated molecules, 298.15 K, ±0.3 to 0.7 kcal/mol)**

{"tautomer_a": "CC(=O)OC(=O)CC1CCC1", "tautomer_b": "CC(=O)OC(O)=CC1CCC1", "delta_h_a_to_b_kcal_per_mol": 16.0, "delta_g_a_to_b_kcal_per_mol": 16.3, "b_at_equilibrium": "<1"}
{"tautomer_a": "CC(=O)OC(=O)CC1CCC1", "tautomer_b": "C=C(O)OC(O)=CC1CCC1", "delta_h_a_to_b_kcal_per_mol": 42.3, "delta_g_a_to_b_kcal_per_mol": 43.1, "b_at_equilibrium": "<1"}
{"tautomer_a": "CC(=O)OC(=O)CC1CCC1", "tautomer_b": "C=C(O)OC(=O)CC1CCC1", "delta_h_a_to_b_kcal_per_mol": 17.7, "delta_g_a_to_b_kcal_per_mol": 18.8, "b_at_equilibrium": "<1"}
{"tautomer_a": "C#CC1CC(NC(C)=O)OC1=O", "tautomer_b": "C#CC1=C(O)OC(N=C(C)O)C1", "delta_h_a_to_b_kcal_per_mol": 26.4, "delta_g_a_to_b_kcal_per_mol": 26.8, "b_at_equilibrium": "<1"}
{"tautomer_a": "C#CC1CC(NC(C)=O)OC1=O", "tautomer_b": "C#CC1CC(N=C(C)O)OC1=O", "delta_h_a_to_b_kcal_per_mol": 10.5, "delta_g_a_to_b_kcal_per_mol": 10.7, "b_at_equilibrium": "<1"}
{"tautomer_a": "C#CC1CC(NC(C)=O)OC1=O", "tautomer_b": "C#CC1CC(NC(=C)O)OC1=O", "delta_h_a_to_b_kcal_per_mol": 22.9, "delta_g_a_to_b_kcal_per_mol": 23.4, "b_at_equilibrium": "<1"}
{"tautomer_a": "C#CC1CC(NC(C)=O)OC1=O", "tautomer_b": "C#CC1=C(O)OC(NC(C)=O)C1", "delta_h_a_to_b_kcal_per_mol": 16.6, "delta_g_a_to_b_kcal_per_mol": 15.8, "b_at_equilibrium": "<1"}
{"tautomer_a": "CC(=O)Nc1nccc(Cc2ccccc2)n1", "tautomer_b": "CC(O)=NC1=NC(=Cc2ccccc2)C=CN1", "delta_h_a_to_b_kcal_per_mol": 15.6, "delta_g_a_to_b_kcal_per_mol": 15.9, "b_at_equilibrium": "<1"}
{"tautomer_a": "CC(=O)Nc1nccc(Cc2ccccc2)n1", "tautomer_b": "C=C(O)N=C1NC=CC(=Cc2ccccc2)N1", "delta_h_a_to_b_kcal_per_mol": 35.3, "delta_g_a_to_b_kcal_per_mol": 35.4, "b_at_equilibrium": "<1"}
{"tautomer_a": "CC(=O)Nc1nccc(Cc2ccccc2)n1", "tautomer_b": "CC(=O)N=C1NC=CC(=Cc2ccccc2)N1", "delta_h_a_to_b_kcal_per_mol": 11.0, "delta_g_a_to_b_kcal_per_mol": 10.7, "b_at_equilibrium": "<1"}
{"tautomer_a": "CC(=O)Nc1nccc(Cc2ccccc2)n1", "tautomer_b": "CC(O)=Nc1nccc(Cc2ccccc2)n1", "delta_h_a_to_b_kcal_per_mol": 7.6, "delta_g_a_to_b_kcal_per_mol": 7.8, "b_at_equilibrium": "<1"}
{"tautomer_a": "NC(=O)c1coc(S(N)(=O)=O)c1NCO", "tautomer_b": "N=C(O)c1coc(S(N)(=O)=O)c1NCO", "delta_h_a_to_b_kcal_per_mol": 14.4, "delta_g_a_to_b_kcal_per_mol": 14.9, "b_at_equilibrium": "<1"}
{"tautomer_a": "CSCC(=S)Oc1ccccc1", "tautomer_b": "CSC=C(S)Oc1ccccc1", "delta_h_a_to_b_kcal_per_mol": 10.7, "delta_g_a_to_b_kcal_per_mol": 10.2, "b_at_equilibrium": "<1"}
{"tautomer_a": "NCC(C(=O)NCC(F)(F)F)C(F)(F)F", "tautomer_b": "NCC(=C(O)NCC(F)(F)F)C(F)(F)F", "delta_h_a_to_b_kcal_per_mol": 16.8, "delta_g_a_to_b_kcal_per_mol": 17.1, "b_at_equilibrium": "<1"}
{"tautomer_a": "NCC(C(=O)NCC(F)(F)F)C(F)(F)F", "tautomer_b": "NCC(C(O)=NCC(F)(F)F)C(F)(F)F", "delta_h_a_to_b_kcal_per_mol": 10.7, "delta_g_a_to_b_kcal_per_mol": 10.9, "b_at_equilibrium": "<1"}
{"tautomer_a": "O=C(O)c1cccc2ccc(O)cc12", "tautomer_b": "O=C1C=Cc2cccc(C(=O)O)c2C1", "delta_h_a_to_b_kcal_per_mol": 10.1, "delta_g_a_to_b_kcal_per_mol": 9.5, "b_at_equilibrium": "<1"}
{"tautomer_a": "O=C(O)c1cccc2ccc(O)cc12", "tautomer_b": "O=C1C=CC2=CC=CC(C(=O)O)C2=C1", "delta_h_a_to_b_kcal_per_mol": 33.8, "delta_g_a_to_b_kcal_per_mol": 32.9, "b_at_equilibrium": "<1"}
{"tautomer_a": "O=C(O)c1cccc2ccc(O)cc12", "tautomer_b": "O=C1C=Cc2cccc(=C(O)O)c2=C1", "delta_h_a_to_b_kcal_per_mol": 40.7, "delta_g_a_to_b_kcal_per_mol": 40.6, "b_at_equilibrium": "<1"}
{"tautomer_a": "CSc1cccnc1S", "tautomer_b": "CSc1ccc[nH]c1=S", "delta_h_a_to_b_kcal_per_mol": 2.6, "delta_g_a_to_b_kcal_per_mol": 2.8, "b_at_equilibrium": "<1"}
{"tautomer_a": "CC(CF)=NO", "tautomer_b": "CC(CF)N=O", "delta_h_a_to_b_kcal_per_mol": 17.0, "delta_g_a_to_b_kcal_per_mol": 17.0, "b_at_equilibrium": "<1"}
{"tautomer_a": "C#CCCCCC=O", "tautomer_b": "C#CCCCC=CO", "delta_h_a_to_b_kcal_per_mol": 8.5, "delta_g_a_to_b_kcal_per_mol": 8.6, "b_at_equilibrium": "<1"}
{"tautomer_a": "N#CC1CC(Cl)CCC1=O", "tautomer_b": "N#CC1CC(Cl)CC=C1O", "delta_h_a_to_b_kcal_per_mol": 8.7, "delta_g_a_to_b_kcal_per_mol": 8.6, "b_at_equilibrium": "<1"}
{"tautomer_a": "N#CC1CC(Cl)CCC1=O", "tautomer_b": "N#CC1=C(O)CCC(Cl)C1", "delta_h_a_to_b_kcal_per_mol": 0.9, "delta_g_a_to_b_kcal_per_mol": 1.0, "b_at_equilibrium": 16}
{"tautomer_a": "CC(=O)OOC(=O)Cc1ccc(N)cc1", "tautomer_b": "C=C(O)OOC(=O)Cc1ccc(N)cc1", "delta_h_a_to_b_kcal_per_mol": 22.8, "delta_g_a_to_b_kcal_per_mol": 23.9, "b_at_equilibrium": "<1"}